Enthalpies of isomers of C16H12, calculated (isolated molecules, 298.15 K, machine-learned potential, ±3 kJ/mol):

isomer	enthalpy above the lowest of these (kJ/mol)
c1ccc(-c2ccc3ccccc3c2)cc1	0
1-phenylnaphthalene, c1ccc(-c2cccc3ccccc23)cc1	6
C#C/C=C/c1cccc(-c2ccccc2)c1	235